Conformers (calculated, gas phase, atoms numbered as in the SMILES, hydrogens last, ±0.4 kJ/mol)

CC(C)/C=C\OCCC(=O)O:

conformer: shape | energy above the lowest (kJ/mol)
1: C1-C2-C4-C5 -122°; C4-C5-O6-C7 -167°; C5-O6-C7-C8 177°; O6-C7-C8-C9 -70°; C7-C8-C9-O10 -29° | 0.0
2: C1-C2-C4-C5 119°; C4-C5-O6-C7 143°; C5-O6-C7-C8 -74°; O6-C7-C8-C9 -64°; C7-C8-C9-O10 -44° | 0.0
3: C1-C2-C4-C5 115°; C4-C5-O6-C7 -168°; C5-O6-C7-C8 -179°; O6-C7-C8-C9 -179°; C7-C8-C9-O10 -1° | 0.1
4: C1-C2-C4-C5 114°; C4-C5-O6-C7 154°; C5-O6-C7-C8 177°; O6-C7-C8-C9 69°; C7-C8-C9-O10 31° | 0.3
5: C1-C2-C4-C5 -120°; C4-C5-O6-C7 145°; C5-O6-C7-C8 -88°; O6-C7-C8-C9 65°; C7-C8-C9-O10 -124° | 2.4

CC(C)/C=C/OCCCO:

1: C1-C2-C4-C5 -122°; C4-C5-O6-C7 0°; C5-O6-C7-C8 180°; O6-C7-C8-C9 -64°; C7-C8-C9-O10 -64° | 0.0
2: C1-C2-C4-C5 119°; C4-C5-O6-C7 -2°; C5-O6-C7-C8 82°; O6-C7-C8-C9 62°; C7-C8-C9-O10 -70° | 0.1
3: C1-C2-C4-C5 -123°; C4-C5-O6-C7 0°; C5-O6-C7-C8 -180°; O6-C7-C8-C9 55°; C7-C8-C9-O10 55° | 0.5
4: C1-C2-C4-C5 -118°; C4-C5-O6-C7 0°; C5-O6-C7-C8 -180°; O6-C7-C8-C9 -64°; C7-C8-C9-O10 -177° | 1.1
5: C1-C2-C4-C5 122°; C4-C5-O6-C7 -1°; C5-O6-C7-C8 82°; O6-C7-C8-C9 63°; C7-C8-C9-O10 -70° | 2.7

CC(C)/C=C\OCCCO:

1: C1-C2-C4-C5 -124°; C4-C5-O6-C7 -170°; C5-O6-C7-C8 178°; O6-C7-C8-C9 -60°; C7-C8-C9-O10 74° | 0.0
2: C1-C2-C4-C5 109°; C4-C5-O6-C7 162°; C5-O6-C7-C8 178°; O6-C7-C8-C9 58°; C7-C8-C9-O10 -74° | 0.2
3: C1-C2-C4-C5 -128°; C4-C5-O6-C7 155°; C5-O6-C7-C8 -71°; O6-C7-C8-C9 -59°; C7-C8-C9-O10 -64° | 4.3
4: C1-C2-C4-C5 116°; C4-C5-O6-C7 -167°; C5-O6-C7-C8 179°; O6-C7-C8-C9 -63°; C7-C8-C9-O10 -64° | 4.6
5: C1-C2-C4-C5 -121°; C4-C5-O6-C7 171°; C5-O6-C7-C8 -180°; O6-C7-C8-C9 51°; C7-C8-C9-O10 51° | 4.9

CC(C)/C=C/OCCCl:

1: C1-C2-C4-C5 -119°; C4-C5-O6-C7 0°; C5-O6-C7-C8 180°; O6-C7-C8-Cl9 -179° | 0.0
2: C1-C2-C4-C5 -118°; C4-C5-O6-C7 0°; C5-O6-C7-C8 -179°; O6-C7-C8-Cl9 70° | 2.5
3: C1-C2-C4-C5 -121°; C4-C5-O6-C7 0°; C5-O6-C7-C8 -81°; O6-C7-C8-Cl9 -179° | 3.7
4: C1-C2-C4-C5 1°; C4-C5-O6-C7 -2°; C5-O6-C7-C8 -178°; O6-C7-C8-Cl9 69° | 5.0
5: C1-C2-C4-C5 2°; C4-C5-O6-C7 1°; C5-O6-C7-C8 80°; O6-C7-C8-Cl9 -178° | 6.3

CC(C)/C=C\OCCCl:

1: C1-C2-C4-C5 118°; C4-C5-O6-C7 159°; C5-O6-C7-C8 -78°; O6-C7-C8-Cl9 179° | 0.0
2: C1-C2-C4-C5 -117°; C4-C5-O6-C7 -173°; C5-O6-C7-C8 -177°; O6-C7-C8-Cl9 -180° | 1.1
3: C1-C2-C4-C5 -121°; C4-C5-O6-C7 -166°; C5-O6-C7-C8 -178°; O6-C7-C8-Cl9 -180° | 1.2
4: C1-C2-C4-C5 -118°; C4-C5-O6-C7 -138°; C5-O6-C7-C8 70°; O6-C7-C8-Cl9 61° | 1.3
5: C1-C2-C4-C5 -124°; C4-C5-O6-C7 -165°; C5-O6-C7-C8 -172°; O6-C7-C8-Cl9 69° | 3.3

CC(C)/C=C/OCOC(F)(F)F:

1: C1-C2-C4-C5 120°; C4-C5-O6-C7 -10°; C5-O6-C7-O8 72°; O6-C7-O8-C9 72°; C7-O8-C9-F10 170° | 0.0
2: C1-C2-C4-C5 121°; C4-C5-O6-C7 -173°; C5-O6-C7-O8 -67°; O6-C7-O8-C9 -79°; C7-O8-C9-F10 -56° | 3.8
3: C1-C2-C4-C5 -1°; C4-C5-O6-C7 159°; C5-O6-C7-O8 -67°; O6-C7-O8-C9 -75°; C7-O8-C9-F10 67° | 4.5
4: C1-C2-C4-C5 -3°; C4-C5-O6-C7 -161°; C5-O6-C7-O8 68°; O6-C7-O8-C9 77°; C7-O8-C9-F10 54° | 4.6
5: C1-C2-C4-C5 120°; C4-C5-O6-C7 7°; C5-O6-C7-O8 -77°; O6-C7-O8-C9 165°; C7-O8-C9-F10 175° | 4.6